Computed torsional profiles of COC[C@@H]1CCCC1=O (gas phase, the rest relaxed at each angle, atoms numbered as in the SMILES, hydrogens last, from a machine-learned potential, ±0.1 kcal/mol)

| C1-O2-C3-C4 angle (degrees) | torsional energy (kcal/mol) |
| --- | --- |
| 0 | 7.5 |
| 30 | 5.4 |
| 60 | 2.8 |
| 90 | 2.4 |
| 120 | 2.7 |
| 150 | 1.3 |
| 180 | 0.0 |
| 210 | 1.2 |
| 240 | 2.5 |
| 270 | 1.6 |
| 300 | 1.5 |
| 330 | 4.6 |